# Bond dissociation enthalpy by substituent (calculated, gas phase, 298.15 K, machine-learned potential, ±2 kJ/mol)

substituent: molecule, product, bond dissociation enthalpy (kJ/mol)
- hydroxymethyl: NC(=O)c1cccc(CCCO)c1, NC(=O)c1[c]ccc(CCCO)c1 + [H], 467
- cyano: N#CCCc1cccc(C(N)=O)c1, N#CCCc1cc[c]c(C(N)=O)c1 + [H], 470
- acetamido: CC(=O)NCCc1cccc(C(N)=O)c1, CC(=O)NCCc1cc[c]c(C(N)=O)c1 + [H], 476
- phenyl: NC(=O)c1cccc(CCc2ccccc2)c1, NC(=O)c1[c]ccc(CCc2ccccc2)c1 + [H], 473
- dimethylamino: CN(C)CCc1cccc(C(N)=O)c1, CN(C)CCc1cc[c]c(C(N)=O)c1 + [H], 466
- methylsulfonyl: CS(=O)(=O)CCc1cccc(C(N)=O)c1, CS(=O)(=O)CCc1cc[c]c(C(N)=O)c1 + [H], 466
- benzyl: NC(=O)c1cccc(CCCc2ccccc2)c1, NC(=O)c1[c]ccc(CCCc2ccccc2)c1 + [H], 468
- ethyl: CCCCc1cccc(C(N)=O)c1, CCCCc1cc[c]c(C(N)=O)c1 + [H], 464
- vinyl: C=CCCc1cccc(C(N)=O)c1, C=CCCc1cc[c]c(C(N)=O)c1 + [H], 465
- H: CCc1cccc(C(N)=O)c1, CCc1cc[c]c(C(N)=O)c1 + [H], 465
- tert-butyl: CC(C)(C)CCc1cccc(C(N)=O)c1, CC(C)(C)CCc1cc[c]c(C(N)=O)c1 + [H], 465
- mercapto: NC(=O)c1cccc(CCS)c1, NC(=O)c1[c]ccc(CCS)c1 + [H], 465
- ethynyl: C#CCCc1cccc(C(N)=O)c1, C#CCCc1cc[c]c(C(N)=O)c1 + [H], 465
- nitro: NC(=O)c1cccc(CC[N+](=O)[O-])c1, NC(=O)c1[c]ccc(CC[N+](=O)[O-])c1 + [H], 467
- formyl: NC(=O)c1cccc(CCC=O)c1, NC(=O)c1[c]ccc(CCC=O)c1 + [H], 467
- chloro: NC(=O)c1cccc(CCCl)c1, NC(=O)c1[c]ccc(CCCl)c1 + [H], 465
- amino: NCCc1cccc(C(N)=O)c1, NCCc1cc[c]c(C(N)=O)c1 + [H], 465
- fluoro: NC(=O)c1cccc(CCF)c1, NC(=O)c1[c]ccc(CCF)c1 + [H], 465
- methyl: CCCc1cccc(C(N)=O)c1, CCCc1cc[c]c(C(N)=O)c1 + [H], 465
- cyclopropyl: NC(=O)c1cccc(CCC2CC2)c1, NC(=O)c1[c]ccc(CCC2CC2)c1 + [H], 465
- carboxy: NC(=O)c1cccc(CCC(=O)O)c1, NC(=O)c1[c]ccc(CCC(=O)O)c1 + [H], 467
- carbamoyl: NC(=O)CCc1cccc(C(N)=O)c1, NC(=O)CCc1cc[c]c(C(N)=O)c1 + [H], 468
- methylthio: CSCCc1cccc(C(N)=O)c1, CSCCc1cc[c]c(C(N)=O)c1 + [H], 466
- bromo: NC(=O)c1cccc(CCBr)c1, NC(=O)c1[c]ccc(CCBr)c1 + [H], 466
- acetyl: CC(=O)CCc1cccc(C(N)=O)c1, CC(=O)CCc1cc[c]c(C(N)=O)c1 + [H], 467
- acetoxy: CC(=O)OCCc1cccc(C(N)=O)c1, CC(=O)OCCc1cc[c]c(C(N)=O)c1 + [H], 469
- methoxy: COCCc1cccc(C(N)=O)c1, COCCc1cc[c]c(C(N)=O)c1 + [H], 465
- isopropyl: CC(C)CCc1cccc(C(N)=O)c1, CC(C)CCc1cc[c]c(C(N)=O)c1 + [H], 465
- methoxycarbonyl: COC(=O)CCc1cccc(C(N)=O)c1, COC(=O)CCc1cc[c]c(C(N)=O)c1 + [H], 467
- aminomethyl: NCCCc1cccc(C(N)=O)c1, NCCCc1cc[c]c(C(N)=O)c1 + [H], 464
- hydroxy: NC(=O)c1cccc(CCO)c1, NC(=O)c1[c]ccc(CCO)c1 + [H], 465
- trifluoromethyl: NC(=O)c1cccc(CCC(F)(F)F)c1, NC(=O)c1[c]ccc(CCC(F)(F)F)c1 + [H], 465